Computed bonds broken and formed (gas phase, 298.15 K, bond dissociation enthalpies in kJ/mol, ±2 kJ/mol):

O=CCCC(=O)c1ccc([N+](=O)[O-])cc1 + hydrogen sulfide (S) -> O=[N+]([O-])c1ccc(S)cc1 + O=CCCC=O; broken C-C in O=CCCC(=O)c1ccc([N+](=O)[O-])cc1 412.2, S-H in hydrogen sulfide (S) 380.5; formed C-S in O=[N+]([O-])c1ccc(S)cc1 369.8, C-H in O=CCCC=O 377.4; ΔH 792.7 - 747.2 = 45.5 kJ/mol

C#CC(=O)CC(=O)C(=O)OC + ammonia (N) -> COC(=O)C(=O)CC(N)=O + acetylene (C#C); broken C-C in C#CC(=O)CC(=O)C(=O)OC 481.9, N-H in ammonia (N) 448.6; formed C-N in COC(=O)C(=O)CC(N)=O 418.7, C-H in acetylene (C#C) 557.2; ΔH 930.5 - 975.9 = -45.4 kJ/mol